**Deprotonation enthalpy by substituent (calculated, gas phase, 298.15 K, from a machine-learned potential, ±2 kJ/mol)**

substituent: molecule, product, deprotonation enthalpy (kJ/mol)
- carboxy: NCC(N)C(=O)NCC(=O)O, NCC(N)C(=O)[N-]CC(=O)O, 1412.7
- methylsulfonyl: CS(=O)(=O)CNC(=O)C(N)CN, CS(=O)(=O)C[N-]C(=O)C(N)CN, 1419.6
- cyano: N#CCNC(=O)C(N)CN, N#CC[N-]C(=O)C(N)CN, 1429.9
- nitro: NCC(N)C(=O)NC[N+](=O)[O-], NCC(N)C(=O)[N-]C[N+](=O)[O-], 1432.7
- carbamoyl: NCC(N)C(=O)NCC(N)=O, NCC(N)C(=O)[N-]CC(N)=O, 1439.3
- trifluoromethyl: NCC(N)C(=O)NCC(F)(F)F, NCC(N)C(=O)[N-]CC(F)(F)F, 1450.2
- acetamido: CC(=O)NCNC(=O)C(N)CN, CC(=O)NC[N-]C(=O)C(N)CN, 1453.9
- formyl: NCC(N)C(=O)NCC=O, NCC(N)C(=O)[N-]CC=O, 1455.1
- hydroxymethyl: NCC(N)C(=O)NCCO, NCC(N)C(=O)[N-]CCO, 1455.9
- chloro: NCC(N)C(=O)NCCl, NCC(N)C(=O)[N-]CCl, 1456.1
- mercapto: NCC(N)C(=O)NCS, NCC(N)C(=O)[N-]CS, 1456.5
- acetyl: CC(=O)CNC(=O)C(N)CN, CC(=O)C[N-]C(=O)C(N)CN, 1459.8
- fluoro: NCC(N)C(=O)NCF, NCC(N)C(=O)[N-]CF, 1460.4
- methylthio: CSCNC(=O)C(N)CN, CSC[N-]C(=O)C(N)CN, 1461.5
- acetoxy: CC(=O)OCNC(=O)C(N)CN, CC(=O)OC[N-]C(=O)C(N)CN, 1462.3
- hydroxy: NCC(N)C(=O)NCO, NCC(N)C(=O)[N-]CO, 1466.5
- ethynyl: C#CCNC(=O)C(N)CN, C#CC[N-]C(=O)C(N)CN, 1467.8
- dimethylphosphino: CP(C)CNC(=O)C(N)CN, CP(C)C[N-]C(=O)C(N)CN, 1468.7
- phenyl: NCC(N)C(=O)NCc1ccccc1, NCC(N)C(=O)[N-]Cc1ccccc1, 1470.5
- amino: NCNC(=O)C(N)CN, NC[N-]C(=O)C(N)CN, 1471.3
- methoxycarbonyl: COC(=O)CNC(=O)C(N)CN, COC(=O)C[N-]C(=O)C(N)CN, 1474.7
- benzyl: NCC(N)C(=O)NCCc1ccccc1, NCC(N)C(=O)[N-]CCc1ccccc1, 1476.0
- vinyl: C=CCNC(=O)C(N)CN, C=CC[N-]C(=O)C(N)CN, 1481.8
- aminomethyl: NCCNC(=O)C(N)CN, NCC[N-]C(=O)C(N)CN, 1481.9
- tert-butyl: CC(C)(C)CNC(=O)C(N)CN, CC(C)(C)C[N-]C(=O)C(N)CN, 1484.4
- cyclopropyl: NCC(N)C(=O)NCC1CC1, NCC(N)C(=O)[N-]CC1CC1, 1484.8
- dimethylamino: CN(C)CNC(=O)C(N)CN, CN(C)C[N-]C(=O)C(N)CN, 1487.2
- isopropyl: CC(C)CNC(=O)C(N)CN, CC(C)C[N-]C(=O)C(N)CN, 1488.7
- methoxy: COCNC(=O)C(N)CN, COC[N-]C(=O)C(N)CN, 1488.9
- methyl: CCNC(=O)C(N)CN, CC[N-]C(=O)C(N)CN, 1490.6
- ethyl: CCCNC(=O)C(N)CN, CCC[N-]C(=O)C(N)CN, 1490.7
- H: CNC(=O)C(N)CN, C[N-]C(=O)C(N)CN, 1495.8